Tautomeric equilibria, calculated (isolated molecules, 298.15 K, from a machine-learned potential, ±3 kJ/mol)

tautomer A: tautomer B; ΔH (A to B) (kJ/mol); ΔG (A to B) (kJ/mol)
- FC(F)c1ccn[nH]1: FC(F)c1cc[nH]n1; -8.5; -8.2
- COC(=O)c1cccc(S(=O)(=O)NC=CO)c1: COC(=O)c1cccc(S(=O)(=O)NCC=O)c1; -16.6; -19.0
- CC(O)=NC1CN1c1ccc(F)cc1: CC(=O)NC1CN1c1ccc(F)cc1; -28.6; -34.2
- C=C(O)NC1CN1c1ccc(F)cc1: CC(=O)NC1CN1c1ccc(F)cc1; -96.2; -102.6
- CC(=O)NC(N)C(O)=NCCc1ccccc1: CC(=O)NC(N)C(=O)NCCc1ccccc1; -66.2; -71.1
- CC(O)=NC(=N)C(O)NCCc1ccccc1: CC(=O)NC(N)C(=O)NCCc1ccccc1; -116.3; -123.5
- C=C(O)N=C(N)C(O)NCCc1ccccc1: CC(=O)NC(N)C(=O)NCCc1ccccc1; -164.2; -172.8
- CC(O)=NC(N)C(=O)NCCc1ccccc1: CC(=O)NC(N)C(=O)NCCc1ccccc1; -44.1; -49.9
- C[Si](C)(C)C1=NC(c2ccncc2)=CC1: C[Si](C)(C)c1ccc(-c2ccncc2)[nH]1; -69.2; -68.3
- C[Si](C)(C)C1=NC(=C2C=CNC=C2)C=C1: C[Si](C)(C)c1ccc(-c2ccncc2)[nH]1; -92.5; -92.3